## Enthalpies of homolysis (calculated, gas phase, 298.15 K, machine-learned potential, ±2 kJ/mol)

### C[Si](C)(C)C1CCC(Oc2cc[nH]c2)CC1

bond: radicals formed | enthalpy of homolysis (kJ/mol)
- C-H: C[Si](C)(C)C1CCC(Oc2c[c][nH]c2)CC1 + [H] | 500
- C-H: C[Si](C)(C)C1CCC(Oc2[c]c[nH]c2)CC1 + [H] | 500
- C-H: C[Si](C)(C)C1CCC(Oc2[c][nH]cc2)CC1 + [H] | 485
- C-O: C[Si](C)(C)C1CCC([O])CC1 + [c]1cc[nH]c1 | 435
- C-H: [CH2][Si](C)(C)C1CCC(Oc2cc[nH]c2)CC1 + [H] | 423
- C-H: C[Si](C)(C)C1C[CH]C(Oc2cc[nH]c2)CC1 + [H] | 416
- C-H: C[Si](C)(C)C1[CH]CC(Oc2cc[nH]c2)CC1 + [H] | 411
- C-H: C[Si](C)(C)C1CC[C](Oc2cc[nH]c2)CC1 + [H] | 401
- C-H: C[Si](C)(C)[C]1CCC(Oc2cc[nH]c2)CC1 + [H] | 395
- C-Si: [CH3] + C[Si](C)C1CCC(Oc2cc[nH]c2)CC1 | 388
- C-Si: C[Si](C)C + [CH]1CCC(Oc2cc[nH]c2)CC1 | 366
- N-H: C[Si](C)(C)C1CCC(OC2=C[N]C=C2)CC1 + [H] | 362
- C-O: C[Si](C)(C)C1CC[CH]CC1 + [O]c1cc[nH]c1 | 256

### C[Si](C)(C)C1CCCC(Cl)OC1(Cl)NCc1cncnn1

- C-H: C[Si](C)(C)C1CCCC(Cl)OC1(Cl)NCc1cn[c]nn1 + [H] | 480
- C-H: C[Si](C)(C)C1CCCC(Cl)OC1(Cl)NCc1[c]ncnn1 + [H] | 453
- C-H: [CH2][Si](C)(C)C1CCCC(Cl)OC1(Cl)NCc1cncnn1 + [H] | 439
- N-H: C[Si](C)(C)C1CCCC(Cl)OC1(Cl)[N]Cc1cncnn1 + [H] | 430
- C-H: C[Si](C)(C)C1CC[CH]C(Cl)OC1(Cl)NCc1cncnn1 + [H] | 429
- C-C: [CH2]NC1(Cl)OC(Cl)CCCC1[Si](C)(C)C + [c]1cncnn1 | 428
- C-H: C[Si](C)(C)C1[CH]CCC(Cl)OC1(Cl)NCc1cncnn1 + [H] | 427
- C-H: C[Si](C)(C)C1C[CH]CC(Cl)OC1(Cl)NCc1cncnn1 + [H] | 420
- C-H: C[Si](C)(C)C1CCC[C](Cl)OC1(Cl)NCc1cncnn1 + [H] | 410
- C-Si: [CH3] + C[Si](C)C1CCCC(Cl)OC1(Cl)NCc1cncnn1 | 400
- C-H: C[Si](C)(C)[C]1CCCC(Cl)OC1(Cl)NCc1cncnn1 + [H] | 390
- C-N: C[Si](C)(C)C1CCCC(Cl)O[C]1Cl + [NH]Cc1cncnn1 | 369
- C-Si: C[Si](C)C + ClC1CCC[CH]C(Cl)(NCc2cncnn2)O1 | 367
- C-Cl: C[Si](C)(C)C1CCC[CH]OC1(Cl)NCc1cncnn1 + [Cl] | 359
- C-Cl: C[Si](C)(C)C1CCCC(Cl)O[C]1NCc1cncnn1 + [Cl] | 344
- C-H: C[Si](C)(C)C1CCCC(Cl)OC1(Cl)N[CH]c1cncnn1 + [H] | 344
- C-N: C[Si](C)(C)C1CCCC(Cl)OC1([NH])Cl + [CH2]c1cncnn1 | 339

### C[Si](C)(C)C1CCCNC1NO

- C-H: [CH2][Si](C)(C)C1CCCNC1NO + [H] | 423
- C-H: C[Si](C)(C)C1C[CH]CNC1NO + [H] | 420
- C-H: C[Si](C)(C)C1[CH]CCNC1NO + [H] | 413
- C-H: C[Si](C)(C)[C]1CCCNC1NO + [H] | 405
- N-H: C[Si](C)(C)C1CCC[N]C1NO + [H] | 398
- C-Si: [CH3] + C[Si](C)C1CCCNC1NO | 388
- C-H: C[Si](C)(C)C1CCCN[C]1NO + [H] | 385
- C-H: C[Si](C)(C)C1CC[CH]NC1NO + [H] | 385
- C-Si: C[Si](C)C + ONC1[CH]CCCN1 | 374
- N-H: C[Si](C)(C)C1CCCNC1[N]O + [H] | 349
- O-H: C[Si](C)(C)C1CCCNC1N[O] + [H] | 322
- C-N: C[Si](C)(C)C1[CH]NCCC1 + [NH]O | 282
- N-O: C[Si](C)(C)C1CCCNC1[NH] + [OH] | 272

### C[Si](C)(C)C1CCCS1

- C-H: [CH2][Si](C)(C)C1CCCS1 + [H] | 423
- C-H: C[Si](C)(C)C1C[CH]CS1 + [H] | 412
- C-H: C[Si](C)(C)C1[CH]CCS1 + [H] | 404
- C-Si: [CH3] + C[Si](C)C1CCCS1 | 387
- C-H: C[Si](C)(C)C1CC[CH]S1 + [H] | 382
- C-H: C[Si](C)(C)[C]1CCCS1 + [H] | 359
- C-Si: C[Si](C)C + [CH]1CCCS1 | 343

### C[Si](C)(C)C1CCNC1

- C-H: [CH2][Si](C)(C)C1CCNC1 + [H] | 423
- C-H: C[Si](C)(C)C1[CH]CNC1 + [H] | 401
- C-Si: [CH3] + C[Si](C)C1CCNC1 | 388
- C-H: C[Si](C)(C)[C]1CCNC1 + [H] | 387
- N-H: C[Si](C)(C)C1CC[N]C1 + [H] | 381
- C-H: C[Si](C)(C)C1C[CH]NC1 + [H] | 379
- C-H: C[Si](C)(C)C1[CH]NCC1 + [H] | 374
- C-Si: C[Si](C)C + [CH]1CCNC1 | 361

### C[Si](C)(C)C1CCNC2NC21

- C-H: C[Si](C)(C)C1CCNC2N[C]21 + [H] | 426
- C-H: [CH2][Si](C)(C)C1CCNC2NC21 + [H] | 422
- C-H: C[Si](C)(C)C1CCN[C]2NC21 + [H] | 420
- C-H: C[Si](C)(C)C1[CH]CNC2NC21 + [H] | 403
- N-H: C[Si](C)(C)C1CCNC2[N]C21 + [H] | 397
- C-Si: [CH3] + C[Si](C)C1CCNC2NC21 | 387
- C-H: C[Si](C)(C)[C]1CCNC2NC12 + [H] | 387
- C-H: C[Si](C)(C)C1C[CH]NC2NC21 + [H] | 386
- N-H: C[Si](C)(C)C1CC[N]C2NC21 + [H] | 386
- C-Si: C[Si](C)C + [CH]1CCNC2NC12 | 357